Geometry, computed (gas phase, Å, at the energy minimum)

**CS[C@H]1CCc2cccc(S[C@@H]3CCSCC[C@H]3F)c21, C16H21FS3**

Rotational constants (GHz): 0.424, 0.191, 0.160

41
CS[C@H]1CCc2cccc(S[C@@H]3CCSCC[C@H]3F)c21
C -1.0612 -3.4895 -2.0885
H 1.2070 0.8207 -3.3190
S -1.0732 0.9298 0.4638
C -1.8835 -1.4780 1.5814
C -1.4001 -2.9317 -0.7301
H -1.9941 -1.9797 -3.3203
H -0.5891 4.4737 2.6151
F 2.2872 0.8769 2.6089
H 0.7177 2.5647 3.2724
H 2.8078 3.8977 0.2954
H -1.7951 -4.2096 -2.4465
C -2.1398 -2.8437 1.5438
C -0.9929 -2.2257 -2.9601
H -0.0909 -3.9887 -2.0562
H 1.5970 -0.1197 1.0038
S 1.2762 -1.0560 -1.8148
H 1.3909 -0.7133 -4.2087
C 0.0759 1.0996 1.8704
S 0.5089 4.1213 0.5120
C -0.1712 2.3840 2.6673
H -1.5450 3.5355 1.4742
C -1.9021 -3.5831 0.3856
C -0.5361 -1.1155 -2.0000
C 2.0895 3.3263 0.8827
H -2.1144 -0.9117 2.4738
H -0.3361 -2.3314 -3.8213
C 2.1508 1.8620 0.4698
H -0.8621 -0.1194 -2.2972
C -1.1163 -1.5647 -0.6858
H 3.1956 1.5574 0.3694
C -1.3498 -0.8209 0.4682
H 2.3546 3.4681 1.9298
H 1.6792 1.7341 -0.5044
H -2.1190 -4.6425 0.3591
C -0.5513 3.6468 1.9070
H -2.5514 -3.3294 2.4180
H 2.7653 -0.0257 -3.3301
H -0.9868 2.1928 3.3677
C 1.5198 0.8812 1.4297
H -0.1472 0.2649 2.5345
C 1.6856 -0.1575 -3.3209

**CSC[C@]1(/C=N/O)CSC[C@]1(Br)[Si](C)(C)[C@H](Cl)P(C)C, C12H24BrClNOPS2Si**

Rotational constants (GHz): 0.252, 0.158, 0.135

44
CSC[C@]1(/C=N/O)CSC[C@]1(Br)[Si](C)(C)[C@H](Cl)P(C)C
H -3.5499 0.2833 0.5132
N 1.6371 -1.8474 1.1535
H -1.5146 -3.5712 1.2610
O 2.6549 -1.8168 2.1093
H 0.3929 -1.4117 -0.9950
C -2.8402 -0.4807 0.2060
H 2.6026 4.7206 -0.8942
H -0.4119 0.1767 -2.4375
C 0.5097 -1.5860 1.6825
S 0.1504 -3.7546 -0.7737
H 2.0484 4.0963 0.6741
H -1.2771 -1.9235 -1.2419
H 0.4274 -1.3826 2.7461
H -1.2691 3.6190 -0.3940
C -0.7339 -1.5933 0.8372
H -2.8117 -0.5117 -0.8824
H 0.8933 4.3761 -0.6473
H 4.2048 1.0658 -0.6092
C -1.4324 2.8471 0.3594
C 3.9040 2.0962 -0.4230
P 2.2026 2.3574 -1.0509
C 1.2518 1.3049 0.1330
H 3.4306 -2.0603 1.5992
C -0.8892 1.0599 -2.0163
H -1.5134 -4.0430 -2.5033
H -1.9532 1.0240 -2.2550
C -1.4438 -0.2051 0.7711
H 4.5801 2.7508 -0.9723
H -1.1350 -5.5372 -1.6323
C 1.9013 4.0453 -0.4045
H -1.7590 -2.3991 2.5717
C -1.7552 -2.5355 1.4924
H -0.4658 1.9289 -2.5226
Cl 1.5752 1.6531 1.8790
Br -1.7429 0.4308 2.6345
H -2.2016 -4.3288 -0.8880
C -1.3285 -4.4725 -1.5209
H -2.5093 2.7086 0.4661
C -0.4042 -2.0379 -0.6022
S -3.3851 -2.1093 0.8218
H 1.6412 0.2953 -0.0256
H -1.0446 3.1986 1.3138
H 3.9810 2.3081 0.6428
Si -0.6176 1.2613 -0.1755